Computed deprotonation enthalpies of CC(=O)c1ccc([Si](C)(C)CC(N)=O)cc1 (isolated molecules, 298.15 K, from a machine-learned potential, ±3 kJ/mol):

ion formed	atom	deprotonation enthalpy (kJ/mol)
CC(=O)c1ccc([Si](C)(C)CC([NH-])=O)cc1	N	1476.0
CC(=O)c1ccc([Si](C)(C)[CH-]C(N)=O)cc1	C	1484.9
[CH2-]C(=O)c1ccc([Si](C)(C)CC(N)=O)cc1	C	1487.9